Computed deprotonation enthalpies (isolated molecules, 298.15 K, ±2 kJ/mol)

**C=C(C=CB(O)O)S(C)=O**

{"ion_formed": "C=C(C=CB([O-])O)S(C)=O", "atom": "O", "deprotonation_enthalpy_kj_per_mol": 1477}
{"ion_formed": "C=C(C=CB(O)O)S([CH2-])=O", "atom": "C", "deprotonation_enthalpy_kj_per_mol": 1509}

**CC(=O)Nc1ccc2ccc(O)nc2c1**

{"ion_formed": "CC(=O)Nc1ccc2ccc([O-])nc2c1", "atom": "O", "deprotonation_enthalpy_kj_per_mol": 1417}
{"ion_formed": "CC(=O)[N-]c1ccc2ccc(O)nc2c1", "atom": "N", "deprotonation_enthalpy_kj_per_mol": 1437}
{"ion_formed": "[CH2-]C(=O)Nc1ccc2ccc(O)nc2c1", "atom": "C", "deprotonation_enthalpy_kj_per_mol": 1512}

**C=C(C)CC(O)(CCl)OC**

{"ion_formed": "C=C(C)CC([O-])(CCl)OC", "atom": "O", "deprotonation_enthalpy_kj_per_mol": 1474}